Calculated electron affinities of radicals (isolated molecules, 298.15 K, from a machine-learned potential, ±1.9 kJ/mol)

radical	anion	electron affinity (kJ/mol)
[CH2]S(=O)C=CC[SiH3]	[CH2-]S(=O)C=CC[SiH3]	184
[NH]CC=CC[SiH3]	[NH-]CC=CC[SiH3]	90
[NH]c1ccc(C=CC[SiH3])cc1	[NH-]c1ccc(C=CC[SiH3])cc1	176
[O]C(=O)CC=CC[SiH3]	O=C([O-])CC=CC[SiH3]	357
O=C(O)[CH]C=CC[SiH3]	O=C(O)[CH-]C=CC[SiH3]	180
[O]C=CC[SiH3]	[O-]C=CC[SiH3]	177